**Bond strengths, calculated (gas phase, 298.15 K, ±1.7 kJ/mol)**

**[SiH3]C1CCCO1**

bond: radicals formed | bond dissociation enthalpy (kJ/mol)
C-Si: [SiH3] + [CH]1CCCO1 | 319
Si-H: [SiH2]C1CCCO1 + [H] (hydrogen atom) | 387
C-H: [SiH3][C]1CCCO1 + [H] (hydrogen atom) | 360
C-H: [SiH3]C1[CH]CCO1 + [H] (hydrogen atom) | 404
C-H: [SiH3]C1C[CH]CO1 + [H] (hydrogen atom) | 410
C-H: [SiH3]C1CC[CH]O1 + [H] (hydrogen atom) | 392

**BrC1CCN1**

C-Br: [Br] (bromine atom) + [CH]1CCN1 | 299
C-H: Br[C]1CCN1 + [H] (hydrogen atom) | 398
C-H: BrC1[CH]CN1 + [H] (hydrogen atom) | 420
C-H: BrC1C[CH]N1 + [H] (hydrogen atom) | 404
N-H: BrC1CC[N]1 + [H] (hydrogen atom) | 411